Computed reaction enthalpies from bond strengths (gas phase, 298.15 K, bond dissociation enthalpies in kcal/mol, machine-learned potential, ±0.6 kcal/mol)

O=C(OCc1ccccc1)C(O)F + methane (C) → CC(O)C(=O)OCc1ccccc1 + hydrogen fluoride (F): ΔH -5.6 kcal/mol
  broken: C-F in O=C(OCc1ccccc1)C(O)F 102.5, C-H in methane (C) 104.7
  formed: C-C in CC(O)C(=O)OCc1ccccc1 76.5, F-H in hydrogen fluoride (F) 136.3

CN(C)CC=CC(N)=O + hydrogen peroxide (OO) → CN(C)C(O)C=CC(N)=O + water (O): ΔH -68.3 kcal/mol
  broken: C-H in CN(C)CC=CC(N)=O 74.5, O-O in hydrogen peroxide (OO) 50.1
  formed: C-O in CN(C)C(O)C=CC(N)=O 74.3, H-O in water (O) 118.6